Proton affinities, computed (isolated molecules, 298.15 K, ±2 kJ/mol)

O=C(O)COC(=O)CC(=O)OO

ion formed: atom, proton affinity (kJ/mol)
O=C(CC(=O)OCC(O)=[OH+])OO: O, 846
O=C(O)COC(=[OH+])CC(=O)OO: O, 837
O=C(O)COC(=O)CC(=[OH+])OO: O, 815

O=C(O)COC(=O)CC1CC1

O=C(O)COC(=[OH+])CC1CC1: O, 851
O=C(O)C[OH+]C(=O)CC1CC1: O, 776

O=C(O)COC(=O)CCO

O=C(O)COC(=[OH+])CCO: O, 865
O=C(O)COC(=O)CC[OH2+]: O, 858
O=C(CCO)OCC(O)=[OH+]: O, 857

O=C(O)COC(=O)CF

O=C(O)COC(=[OH+])CF: O, 804
O=C(CF)OCC(O)=[OH+]: O, 803
O=C(O)C[OH+]C(=O)CF: O, 741

O=CCC(=O)OCC1CC1

O=CCC(=[OH+])OCC1CC1: O, 868
O=CCC(=O)[OH+]CC1CC1: O, 812

O=CCC(=O)OCF

O=CCC(=[OH+])OCF: O, 823

O=CCC(=O)OCO

O=CCC(=[OH+])OCO: O, 842
O=CCC(=O)OC[OH2+]: O, 796

O=CCC(=O)OCc1ccccc1

O=CCC(=[OH+])OCc1ccccc1: O, 869
O=CCC(=O)[OH+]Cc1ccccc1: O, 814